# Computed reaction enthalpies from bond strengths (gas phase, 298.15 K, bond dissociation enthalpies in kJ/mol, machine-learned potential, ±2 kJ/mol)

CSC1CC(C=O)OC1=O + hydrogen ([H][H]) -> CSC1CCOC1=O + formaldehyde (C=O)
Broken: C-C in CSC1CC(C=O)OC1=O 336.9, H-H in hydrogen ([H][H]) 435.4
Formed: C-H in CSC1CCOC1=O 409.5, C-H in formaldehyde (C=O) 368.5
ΔH = 772.3 - 778.0 = -5.7 kJ/mol